Reaction enthalpies from bond strengths (calculated, gas phase, 298.15 K, bond dissociation enthalpies in kJ/mol, ±2 kJ/mol)

CC(=O)OC1C=CC=CC=C1 + N (ammonia) -> CC(N)=O (acetamide) + OC1C=CC=CC=C1: ΔH 13.0 kJ/mol
  broken: C-O in CC(=O)OC1C=CC=CC=C1 419.4, N-H in N (ammonia) 448.6
  formed: C-N in CC(N)=O (acetamide) 410.2, O-H in OC1C=CC=CC=C1 444.8